**Reaction thermochemistry (computed, isolated molecules, 298.15 K, ±2 to 5 kJ/mol)**

| reaction | type | reaction enthalpy (kJ/mol) | ΔG (kJ/mol) |
| --- | --- | --- | --- |
| COC1(Cl)CC1Nc1cccc(NC(c2nnns2)[N+](=O)[O-])c1 + hydrogen ([H][H]) = COC(C)(Cl)CNc1cccc(NC(c2nnns2)[N+](=O)[O-])c1 | opening of the three-membered ring with hydrogen | -166.3 | -133.1 |
| COC1(Cl)CC1Nc1cccc(NC(c2nnns2)[N+](=O)[O-])c1 + chlorine (ClCl) = COC1(Cl)CC1Nc1cccc(NC(c2nnns2)[N+](=O)[O-])c1Cl + hydrogen chloride (Cl) | chlorination of the aromatic ring | -118.9 | -118.2 |
| COC1(Cl)CC1Nc1cccc(NC(c2nnns2)[N+](=O)[O-])c1 + chlorine (ClCl) = COC1(Cl)C(Cl)C1Nc1cccc(NC(c2nnns2)[N+](=O)[O-])c1 + hydrogen chloride (Cl) | chlorination of a saturated carbon | -101.9 | -101.3 |
| COC1(Cl)CC1Nc1cccc(NC(c2nnns2)[N+](=O)[O-])c1 + methane (C) = COC1(Cl)CC1Nc1cccc(NC[N+](=O)[O-])c1 + Cc1nnns1 | exchange of groups with methane | 0.0 | -16.7 |
| CC(=O)OCNc1ccccc1 + nitric acid (O[N+](=O)[O-]) = CC(=O)OCNc1ccccc1[N+](=O)[O-] + water (O) | nitration of the aromatic ring with nitric acid | -128.0 | -120.4 |
| CC(=O)OCNc1ccccc1 + nitric acid (O[N+](=O)[O-]) = CC(=O)OCNc1cccc([N+](=O)[O-])c1 + water (O) | nitration of the aromatic ring with nitric acid | -130.4 | -123.4 |
| CC(=O)OCNc1ccccc1 + chlorine (ClCl) = O=C(CCl)OCNc1ccccc1 + hydrogen chloride (Cl) | chlorination of a saturated carbon | -96.2 | -91.9 |
| CC(=O)OCNc1ccccc1 + chlorine (ClCl) = CC(=O)OCNc1ccccc1Cl + hydrogen chloride (Cl) | chlorination of the aromatic ring | -125.8 | -122.6 |
| CNc1ccc(C)c(COCCCc2ccnnc2)c1 + nitric acid (O[N+](=O)[O-]) = CNc1ccc(C)c(COCCCc2ccnnc2[N+](=O)[O-])c1 + water (O) | nitration of the aromatic ring with nitric acid | -97.6 | -90.7 |
| CNc1ccc(C)c(COCCCc2ccnnc2)c1 + chlorine (ClCl) = CNc1ccc(C)c(COCCCc2cnncc2Cl)c1 + hydrogen chloride (Cl) | chlorination of the aromatic ring | -123.0 | -118.9 |
| CNc1ccc(C)c(COCCCc2ccnnc2)c1 + nitric acid (O[N+](=O)[O-]) = CNc1ccc(C)c(COCCCc2cnncc2[N+](=O)[O-])c1 + water (O) | nitration of the aromatic ring with nitric acid | -101.1 | -92.4 |
| CNc1ccc(C)c(COCCCc2ccnnc2)c1 + chlorine (ClCl) = CNc1ccc(C)c(COCCCc2ccnnc2Cl)c1 + hydrogen chloride (Cl) | chlorination of the aromatic ring | -127.1 | -122.4 |
| C#CC(N)C(=O)NCC=O + water (O) = C#CC(N)C(=O)O + NCC=O | hydrolysis of the C(=O)-N bond | 35.4 | 27.4 |
| C#CC(N)C(=O)NCC=O + chlorine (ClCl) = C#CC(N)(Cl)C(=O)NCC=O + hydrogen chloride (Cl) | chlorination of a saturated carbon | -121.2 | -118.8 |
| C#CC(N)C(=O)NCC=O + methanol (CO) = C#CC(N)C(=O)NCC(O)OC | addition of methanol to the carbonyl group | -59.0 | -1.9 |
| C#CC(N)C(=O)NCC=O + hydrogen ([H][H]) = C=CC(N)C(=O)NCC=O | hydrogenation of the C#C bond to C=C | -183.1 | -144.8 |
| CC(C)(C)c1ccc2cccc(CO)c2c1 + methane (C) = ethane (CC) + CC(C)c1ccc2cccc(CO)c2c1 | exchange of groups with methane | 16.9 | 9.8 |
| CC(C)(C)c1ccc2cccc(CO)c2c1 + nitric acid (O[N+](=O)[O-]) = CC(C)(C)c1ccc2cc([N+](=O)[O-])cc(CO)c2c1 + water (O) | nitration of the aromatic ring with nitric acid | -130.2 | -123.7 |
| CC(C)(C)c1ccc2cccc(CO)c2c1 + chlorine (ClCl) = CC(C)(C)c1ccc2cc(Cl)cc(CO)c2c1 + hydrogen chloride (Cl) | chlorination of the aromatic ring | -123.5 | -121.0 |
| CC(C)(C)c1ccc2cccc(CO)c2c1 + chlorine (ClCl) = CC(C)(C)c1ccc2cccc(C(O)Cl)c2c1 + hydrogen chloride (Cl) | chlorination of a saturated carbon | -132.9 | -129.0 |
| CSc1cnc(C2CC2)cn1 + chlorine (ClCl) = CSc1cnc(C2CC2Cl)cn1 + hydrogen chloride (Cl) | chlorination of a saturated carbon | -117.7 | -115.4 |
| CSc1cnc(C2CC2)cn1 + chlorine (ClCl) = CSc1cnc(C2CC2)c(Cl)n1 + hydrogen chloride (Cl) | chlorination of the aromatic ring | -125.4 | -123.3 |
| CSc1cnc(C2CC2)cn1 + chlorine (ClCl) = CSc1ncc(C2CC2)nc1Cl + hydrogen chloride (Cl) | chlorination of the aromatic ring | -129.0 | -125.5 |
| CSc1cnc(C2CC2)cn1 + chlorine (ClCl) = ClCSc1cnc(C2CC2)cn1 + hydrogen chloride (Cl) | chlorination of a saturated carbon | -108.3 | -104.7 |
| CN(C)C(Cl)CC(F)(F)F + chlorine (ClCl) = CN(C)C(Cl)(Cl)CC(F)(F)F + hydrogen chloride (Cl) | chlorination of a saturated carbon | -91.7 | -86.6 |
| CN(C)C(Cl)CC(F)(F)F + methane (C) = CCC(F)(F)F + CN(C)CCl | exchange of groups with methane | 8.4 | -2.5 |
| CN(C)C(Cl)CC(F)(F)F + chlorine (ClCl) = CN(C)C(Cl)C(Cl)C(F)(F)F + hydrogen chloride (Cl) | chlorination of a saturated carbon | -89.2 | -85.2 |
| CN(C)C(Cl)CC(F)(F)F = CN(C)C=CC(F)(F)F + hydrogen chloride (Cl) | loss of hydrogen chloride | 57.8 | 10.5 |
| CC(=N)OCC(N)=O + chlorine (ClCl) = N=C(CCl)OCC(N)=O + hydrogen chloride (Cl) | chlorination of a saturated carbon | -105.7 | -99.6 |
| CC(=N)OCC(N)=O + methane (C) = acetamide (CC(N)=O) + COC(C)=N | exchange of groups with methane | 17.1 | 4.2 |
| CC(=N)OCC(N)=O + hydrogen ([H][H]) = CC(N)OCC(N)=O | hydrogenation of the C=N bond | -57.7 | -20.6 |
| CC(=N)OCC(N)=O + chlorine (ClCl) = CC(=N)OC(Cl)C(N)=O + hydrogen chloride (Cl) | chlorination of a saturated carbon | -111.7 | -109.2 |
| CC(=O)COC(=O)c1cccc(C(=O)O)c1 + chlorine (ClCl) = CC(=O)COC(=O)c1cc(Cl)cc(C(=O)O)c1 + hydrogen chloride (Cl) | chlorination of the aromatic ring | -117.5 | -115.0 |
| CC(=O)COC(=O)c1cccc(C(=O)O)c1 + water (O) = CC(O)(O)COC(=O)c1cccc(C(=O)O)c1 | hydration of the carbonyl group | -32.2 | 19.7 |
| CC(=O)COC(=O)c1cccc(C(=O)O)c1 + water (O) = CC(=O)CO + O=C(O)c1cccc(C(=O)O)c1 | hydrolysis of the C(=O)-O bond | 3.3 | -4.3 |
| CC(=O)COC(=O)c1cccc(C(=O)O)c1 + methanol (CO) = COC(=O)c1cccc(C(=O)OCC(C)=O)c1 + water (O) | esterification with methanol | -21.2 | -15.8 |
| NC(Oc1ccccc1)C(=O)O + methanol (CO) = COC(=O)C(N)Oc1ccccc1 + water (O) | esterification with methanol | -22.9 | -17.4 |
| NC(Oc1ccccc1)C(=O)O + methane (C) = CC(N)Oc1ccccc1 + formic acid (O=CO) | exchange of groups with methane | 12.2 | 3.7 |
| NC(Oc1ccccc1)C(=O)O + methane (C) = acetic acid (CC(=O)O) + NCOc1ccccc1 | exchange of groups with methane | 0.8 | -12.4 |
| NC(Oc1ccccc1)C(=O)O + chlorine (ClCl) = NC(Cl)(Oc1ccccc1)C(=O)O + hydrogen chloride (Cl) | chlorination of a saturated carbon | -113.2 | -110.3 |
| CC(=O)OC1CCN(Cc2ccccc2)CC1 + nitric acid (O[N+](=O)[O-]) = CC(=O)OC1CCN(Cc2ccccc2[N+](=O)[O-])CC1 + water (O) | nitration of the aromatic ring with nitric acid | -121.4 | -112.1 |
| CC(=O)OC1CCN(Cc2ccccc2)CC1 + chlorine (ClCl) = O=C(CCl)OC1CCN(Cc2ccccc2)CC1 + hydrogen chloride (Cl) | chlorination of a saturated carbon | -90.2 | -84.4 |
| CC(=O)OC1CCN(Cc2ccccc2)CC1 + nitric acid (O[N+](=O)[O-]) = CC(=O)OC1CCN(Cc2cccc([N+](=O)[O-])c2)CC1 + water (O) | nitration of the aromatic ring with nitric acid | -129.3 | -121.5 |
| CC(=O)OC1CCN(Cc2ccccc2)CC1 + methane (C) = ethane (CC) + O=COC1CCN(Cc2ccccc2)CC1 | exchange of groups with methane | 41.1 | 40.3 |
| C#Cc1cccc(OCN)c1 + chlorine (ClCl) = C#Cc1cccc(OC(N)Cl)c1 + hydrogen chloride (Cl) | chlorination of a saturated carbon | -132.7 | -129.2 |
| C#Cc1cccc(OCN)c1 + nitric acid (O[N+](=O)[O-]) = C#Cc1cc(OCN)ccc1[N+](=O)[O-] + water (O) | nitration of the aromatic ring with nitric acid | -110.2 | -103.4 |
| C#Cc1cccc(OCN)c1 + chlorine (ClCl) = C#Cc1cc(Cl)cc(OCN)c1 + hydrogen chloride (Cl) | chlorination of the aromatic ring | -121.2 | -119.1 |
| C#Cc1cccc(OCN)c1 + methane (C) = acetylene (C#C) + Cc1cccc(OCN)c1 | exchange of groups with methane | 33.7 | 31.0 |